Geometry, computed (isolated molecules, Å, at the energy minimum):

NC(=O)c1ccc2cc(S)oc2c1, C9H7NO2S

20
C9H7NO2S
C -0.2826 1.1190 -0.2372
S 2.4012 1.0453 4.0785
C -1.5792 0.7426 -2.2891
C 0.2985 -1.6550 0.0150
O -1.5555 1.9219 -2.5863
N -2.3341 -0.1616 -2.9828
C 0.7669 -0.7442 0.9651
C 0.4619 0.6119 0.8083
H 0.5320 -2.7073 0.0890
H -2.5955 -1.0280 -2.5518
H 2.0246 -1.6897 2.5993
H -2.9778 0.2343 -3.6447
C 1.5710 -0.8227 2.1538
C -0.4639 -1.1730 -1.0367
C 1.6743 0.4478 2.6163
C -0.7605 0.1961 -1.1630
H -0.4990 2.1702 -0.3533
H 3.1157 2.0130 3.4895
O 1.0040 1.3453 1.8246
H -0.8021 -1.8659 -1.7942

Rotational constants (GHz): 2.271, 0.335, 0.294

CC(C)(C)c1ccnc2c1CC[C@H](Oc1cccc3onnc13)C2, C19H21N3O2

45
C19H21N3O2
C -1.7442 4.4297 4.2112
H 3.1099 -3.5760 -2.3549
N 0.2703 1.8671 2.7733
C -1.1682 0.3175 0.4695
H 1.3273 -0.3372 -4.9620
H -0.5108 -4.1372 -1.9256
H -0.4346 -1.6915 0.4664
C 2.0663 -2.9518 0.0795
C -2.5742 4.7972 3.1614
C 0.0988 0.4372 -2.0623
H -2.0985 0.0767 -0.0507
H -1.3684 0.3224 1.5399
H -1.6224 1.6799 -1.9068
H -0.0974 2.5433 -1.8882
C 2.1590 -4.0495 -2.1096
C -0.0881 -0.7098 0.1607
C 0.9812 -1.8103 -1.9200
O -1.5824 2.7255 0.3474
H 0.2034 -4.8620 -0.4814
H -3.3071 5.5755 3.3202
C 0.3345 -0.7171 -1.2961
C -0.6798 1.6656 -0.0054
N 0.4467 0.5720 -3.3480
C 1.0494 -0.4600 -3.9226
H -3.1646 4.5245 1.1062
H 0.3003 1.8774 0.4246
C 1.2871 -3.1475 -1.2286
C -2.5021 4.2048 1.8968
H 1.8269 -2.4272 -3.8080
H 2.3755 -3.9263 0.4589
H 0.7791 -0.4804 0.7859
H -0.7242 -3.3706 -0.3575
C -1.5828 3.2025 1.6034
C -0.7392 2.8155 2.6623
O 0.0698 2.8660 4.7230
C -0.6038 1.6566 -1.5111
H 2.3725 -4.9679 -1.5632
H 2.9649 -2.3593 -0.0965
H 1.6580 -4.3291 -3.0354
C -0.8394 3.4242 3.9110
H 1.4880 -2.4682 0.8586
N 0.7470 1.8714 3.9260
C -0.0187 -3.9164 -0.9783
C 1.3298 -1.6444 -3.2596
H -1.7950 4.8869 5.1858

Rotational constants (GHz): 0.528, 0.121, 0.105

Clc1ccc([C@H]2OCOO2)cc1, C8H7ClO3

19
C8H7ClO3
Cl -1.0401 4.4830 0.4267
H 1.0023 0.9047 -2.1113
H 0.3244 3.2657 -1.7374
O -0.6030 -1.9199 -0.9172
O -0.1433 -3.2817 -0.6882
H 1.0359 -3.9474 0.8051
H -0.7086 -0.1892 1.6505
C 0.4750 1.1805 -1.2078
C -0.4946 0.5656 0.9081
C -0.8744 1.8822 1.1227
H -1.3930 2.1731 2.0238
C 0.3336 -3.1362 0.6268
H 1.3245 -1.3014 -1.2850
C 0.0991 2.5040 -1.0065
C 0.1798 0.2110 -0.2572
O 0.9888 -1.8844 0.6571
C -0.5730 2.8392 0.1597
C 0.5574 -1.2128 -0.5117
H -0.4909 -3.1362 1.3417

Rotational constants (GHz): 3.105, 0.352, 0.335

CC(=O)[C@H]1C[C@@H](c2ccccc2)CO1, C12H14O2

28
C12H14O2
C 0.8073 -0.1447 -0.5306
H 3.3009 0.0374 0.4948
C 1.1994 0.0349 0.9099
C 0.6139 0.2846 3.2470
C -2.1756 0.5517 -2.5717
C 2.9261 0.2656 2.5950
C -0.1795 0.8839 -1.0863
H 1.7092 -0.1285 -1.1463
H -3.0231 -0.5518 -0.9417
H -0.8143 0.0728 1.6710
O -2.4318 1.5651 -3.1830
C -3.2320 -0.3465 -1.9922
O -0.5792 -1.2273 -2.0874
H 3.9750 0.3204 2.8500
H 2.2519 0.4848 4.6221
C -0.7264 0.1705 -2.3278
H -4.2057 0.1197 -2.1023
H 0.6991 -2.3072 -0.9106
C 0.0525 -1.4360 -0.8284
H 0.2751 1.8405 -1.3285
C 0.2381 0.1244 1.9194
C 2.5448 0.1052 1.2664
H -3.2074 -1.3059 -2.5069
H -0.1440 0.3554 4.0144
H -0.9789 1.0601 -0.3634
C 1.9607 0.3568 3.5894
H -0.1584 0.4410 -3.2193
H -0.6977 -1.6267 -0.0530

Rotational constants (GHz): 1.772, 0.332, 0.319

O=C(C[C@H]1CO1)CC(F)(F)F, C6H7F3O2

18
C6H7F3O2
H 0.2949 -1.9881 1.5843
H 2.0475 1.7052 -2.6496
C -0.8555 -0.3851 2.3178
H 0.9238 -0.5150 -2.3477
C -0.6485 -1.0731 -0.0961
H -1.4362 0.0732 -1.6999
O 1.7913 0.6588 -0.8182
H 0.9284 -0.3634 1.1894
F -1.2086 0.8774 2.0281
C 1.3536 1.5711 -1.8309
H -0.8083 1.0601 -0.3530
F -0.2377 -0.3579 3.5015
C 0.6891 0.2834 -1.6528
O -1.1123 -2.1182 -0.4860
F -1.9845 -1.0809 2.4695
C -0.6441 0.1709 -0.9594
C 0.0358 -0.9837 1.2605
H 0.8714 2.4653 -1.4574

Rotational constants (GHz): 1.839, 0.673, 0.576